Calculated reaction energies (isolated molecules, 298.15 K, from a machine-learned potential, ±0.03 eV)

{"reaction": "O=C(F)CCc1ccccc1 + chlorine, ClCl ⇌ O=C(F)CC(Cl)c1ccccc1 + hydrogen chloride, Cl", "reaction_enthalpy_ev": -1.220, "delta_g_ev": -1.175}
{"reaction": "O=C(F)CCc1ccccc1 + nitric acid, O[N+](=O)[O-] ⇌ O=C(F)CCc1ccc([N+](=O)[O-])cc1 + water, O", "reaction_enthalpy_ev": -1.321, "delta_g_ev": -1.234}
{"reaction": "O=C(F)CCc1ccccc1 + methane, C ⇌ CCCc1ccccc1 + O=CF", "reaction_enthalpy_ev": 0.468, "delta_g_ev": 0.383}
{"reaction": "O=C(F)CCc1ccccc1 + chlorine, ClCl ⇌ O=C(F)C(Cl)Cc1ccccc1 + hydrogen chloride, Cl", "reaction_enthalpy_ev": -1.077, "delta_g_ev": -1.030}